# Electron affinities of radicals (computed, isolated molecules, 298.15 K, ±1.8 kJ/mol)

radical	anion	electron affinity (kJ/mol)
[NH]c1csc(N)n1	[NH-]c1csc(N)n1	125.2
[NH]Cc1nc(N)cs1	[NH-]Cc1nc(N)cs1	127.0
[NH]c1csc(O)n1	[NH-]c1csc(O)n1	142.1
[NH]Cc1nc(S)cs1	[NH-]Cc1nc(S)cs1	153.4
[NH]c1csc(CN)n1	[NH-]c1csc(CN)n1	154.0
[NH]c1csc(F)n1	[NH-]c1csc(F)n1	166.2
[NH]c1nc(N)cs1	[NH-]c1nc(N)cs1	176.3
[NH]c1csc(Br)n1	[NH-]c1csc(Br)n1	176.8
[NH]c1csc(C(F)(F)F)n1	[NH-]c1csc(C(F)(F)F)n1	195.1
[NH]c1csc(C=O)n1	[NH-]c1csc(C=O)n1	201.4
Nc1csc([O])n1	Nc1csc([O-])n1	216.4